Calculated tautomeric equilibria (isolated molecules, 298.15 K, ±1.9 kJ/mol)

tautomer A	tautomer B	ΔH (A to B) (kJ/mol)	ΔG (A to B) (kJ/mol)
CC=NC(=O)NC=C(O)O	C=CNC(=O)NCC(=O)O	-74.2	-78.4
C=CNC(=O)NC=C(O)O	C=CNC(=O)NCC(=O)O	-95.9	-100.8
CC=NC(=O)NCC(=O)O	C=CNC(=O)NCC(=O)O	0.5	1.1
C=CNC(O)=NCC(=O)O	C=CNC(=O)NCC(=O)O	-61.3	-65.3